Reaction enthalpies from bond strengths, calculated (gas phase, 298.15 K, bond dissociation enthalpies in kJ/mol, machine-learned potential, ±2 kJ/mol):

CSCOc1cccc(C=O)c1 + hydrogen chloride, Cl → O=Cc1cccc(Cl)c1 + CSCO; broken C-O in CSCOc1cccc(C=O)c1 417, Cl-H in hydrogen chloride, Cl 431; formed C-Cl in O=Cc1cccc(Cl)c1 403, O-H in CSCO 437; ΔH 848 - 840 = 8 kJ/mol